**Electron affinities of radicals (calculated, gas phase, 298.15 K, machine-learned potential, ±0.03 eV)**

| radical | anion | electron affinity (eV) |
| --- | --- | --- |
| COC(=O)c1ccc2cccc([N]C(C)=O)c2c1 | COC(=O)c1ccc2cccc([N-]C(C)=O)c2c1 | 2.872 |
| [CH2]C(=O)Nc1cccc2ccc(C(=O)OC)cc12 | [CH2-]C(=O)Nc1cccc2ccc(C(=O)OC)cc12 | 2.162 |